Tautomeric equilibria (computed, isolated molecules, 298.15 K, ±0.02 eV)

tautomer A: tautomer B, ΔH (A to B) (eV), ΔG (A to B) (eV)
C=CC(C)CC(C=C)C(=N)O: C=CC(C)CC(C=C)C(N)=O, -0.554, -0.587
C=CC(CC(C)C=C)=C(N)O: C=CC(C)CC(C=C)C(N)=O, -0.773, -0.830
C#CC1=CC=CC(=Cc2ccccc2)N1: C#Cc1cccc(Cc2ccccc2)n1, -0.714, -0.706
C=C(N)c1ccccc1: CC(=N)c1ccccc1, -0.164, -0.172
C=Cc1ccc2ccc(C(=C)O)cc2n1: C=Cc1ccc2ccc(C(C)=O)cc2n1, -0.552, -0.568
NC(B(O)O)C(O)=NCCCl: NC(B(O)O)C(=O)NCCCl, -0.589, -0.580
NC(B(O)O)=C(O)NCCCl: NC(B(O)O)C(=O)NCCCl, -0.858, -0.846
N=C(B(O)O)C(O)NCCCl: NC(B(O)O)C(=O)NCCCl, -1.360, -1.343
CC=c1ccc2c(c1)N=C(Cl)N=2: C=Cc1ccc2nc(Cl)[nH]c2c1, -0.830, -0.819
C=Cc1ccc2[nH]c(Cl)nc2c1: C=Cc1ccc2nc(Cl)[nH]c2c1, -0.006, -0.006
C=CC(O)=CCN: C=CC(=O)CCN, -0.213, -0.243